## Bonds broken and formed (calculated, gas phase, 298.15 K, bond dissociation enthalpies in kJ/mol, machine-learned potential, ±2 kJ/mol)

COOCC(=O)OCC(N)=O + hydrogen fluoride (F) -> NC(=O)COC(=O)CF + methyl hydroperoxide (COO); broken C-O in COOCC(=O)OCC(N)=O 266, F-H in hydrogen fluoride (F) 570; formed C-F in NC(=O)COC(=O)CF 438, O-H in methyl hydroperoxide (COO) 357; ΔH 836 - 795 = 41 kJ/mol